Calculated vibrations (isolated molecules, harmonic):

O=C(N[C@@H]1CCCSCC1)N[C@@H]1C[C@@H]2CCC[C@H](/C=N/O)[C@@H]21, C16H27N3O2S:

Frequencies (harmonic, cm-1): 22, 25, 32, 56, 64, 93, 101, 134, 145, 148, 164, 176, 201, 206, 227, 242, 252, 282, 303, 332, 338, 357, 379, 394, 411, 423, 424, 432, 460, 479, 508, 558, 587, 591, 631, 668, 698, 710, 712, 746, 768, 773, 780, 814, 827, 835, 862, 890, 898, 902, 923, 944, 951, 960, 976, 981, 1012, 1016, 1031, 1051, 1061, 1066, 1075, 1098, 1108, 1118, 1129, 1142, 1147, 1162, 1170, 1193, 1198, 1217, 1226, 1235, 1236, 1252, 1261, 1264, 1276, 1285, 1288, 1297, 1302, 1313, 1315, 1335, 1337, 1345, 1352, 1356, 1358, 1378, 1386, 1388, 1396, 1402, 1407, 1417, 1430, 1462, 1467, 1482, 1488, 1488, 1493, 1494, 1506, 1519, 1528, 1553, 1691, 1749, 2984, 3003, 3021, 3023, 3024, 3032, 3046, 3050, 3053, 3055, 3068, 3074, 3076, 3077, 3077, 3086, 3090, 3097, 3098, 3099, 3105, 3108, 3115, 3134, 3584, 3613, 3832
Zero-point energy: 11.665 eV
Entropy at 298.15 K (vibrations below 60 cm^-1 counted as 60): 636.5 J/(mol K)
Rotational constants (GHz): 0.642, 0.120, 0.112

O=C(N[C@@H]1CCCSCC1)N[C@@H]1C[C@H]2CCC[C@@H](/C=N/O)[C@@H]21, C16H27N3O2S:

Frequencies (harmonic, cm-1): 29, 37, 54, 75, 77, 86, 109, 117, 130, 152, 174, 183, 186, 229, 233, 255, 265, 296, 310, 328, 339, 351, 362, 414, 429, 445, 460, 483, 493, 530, 550, 560, 590, 605, 639, 662, 678, 689, 719, 726, 765, 783, 788, 802, 857, 864, 874, 892, 899, 914, 936, 948, 953, 961, 965, 983, 1003, 1008, 1014, 1033, 1060, 1070, 1075, 1084, 1107, 1129, 1132, 1138, 1153, 1171, 1189, 1191, 1206, 1216, 1229, 1234, 1237, 1248, 1253, 1268, 1281, 1291, 1299, 1303, 1310, 1316, 1322, 1330, 1334, 1350, 1366, 1369, 1374, 1375, 1379, 1383, 1411, 1417, 1419, 1434, 1456, 1461, 1472, 1489, 1490, 1491, 1494, 1494, 1497, 1504, 1508, 1591, 1695, 1742, 3001, 3005, 3014, 3020, 3024, 3028, 3033, 3043, 3047, 3056, 3060, 3065, 3068, 3069, 3078, 3078, 3084, 3089, 3090, 3096, 3099, 3107, 3117, 3122, 3498, 3613, 3671
Zero-point energy: 11.680 eV
Entropy at 298.15 K (vibrations below 60 cm^-1 counted as 60): 629.2 J/(mol K)
Rotational constants (GHz): 0.476, 0.155, 0.130